## Calculated conformers (isolated molecules, atoms numbered as in the SMILES, hydrogens last, machine-learned potential, ±0.4 kJ/mol)

### CC(=O)NC/C=C\F

conformer	shape	relative energy (kJ/mol)
1	C1-C2-N4-C5 177°; C2-N4-C5-C6 -76°; N4-C5-C6-C7 -117°	0.0
2	C1-C2-N4-C5 178°; C2-N4-C5-C6 -78°; N4-C5-C6-C7 -119°	0.2
3	C1-C2-N4-C5 -178°; C2-N4-C5-C6 -171°; N4-C5-C6-C7 -11°	7.1

### COC/C(=N\Cc1ccc(N)cc1)OC

conformer	shape	relative energy (kJ/mol)
1	C1-O2-C3-C4 -65°; O2-C3-C4-N5 -49°; C4-N5-C6-C7 -68°; N5-C6-C7-C8 120°; C9-C10-N11-H25 -155°	0.0
2	C1-O2-C3-C4 -64°; O2-C3-C4-N5 -65°; C4-N5-C6-C7 -89°; N5-C6-C7-C8 127°; C9-C10-N11-H25 156°	0.2
3	C1-O2-C3-C4 -64°; O2-C3-C4-N5 -58°; C4-N5-C6-C7 -75°; N5-C6-C7-C8 128°; C9-C10-N11-H25 28°	0.3
4	C1-O2-C3-C4 176°; O2-C3-C4-N5 -49°; C4-N5-C6-C7 -59°; N5-C6-C7-C8 -48°; C9-C10-N11-H25 -28°	1.1
5	C1-O2-C3-C4 -64°; O2-C3-C4-N5 -53°; C4-N5-C6-C7 -148°; N5-C6-C7-C8 19°; C9-C10-N11-H25 28°	1.7

### C#Cc1ccc(OP(=O)(OC)OC)cc1

conformer	shape	relative energy (kJ/mol)
1	C5-C6-O7-P8 -138°; C6-O7-P8-O9 -56°; O7-P8-O10-C11 83°; O7-P8-O12-C13 -166°	0.0
2	C5-C6-O7-P8 133°; C6-O7-P8-O9 58°; O7-P8-O10-C11 -88°; O7-P8-O12-C13 165°	0.1
3	C5-C6-O7-P8 -11°; C6-O7-P8-O9 54°; O7-P8-O10-C11 -51°; O7-P8-O12-C13 -77°	2.4
4	C5-C6-O7-P8 61°; C6-O7-P8-O9 -65°; O7-P8-O10-C11 -103°; O7-P8-O12-C13 169°	2.6
5	C5-C6-O7-P8 -123°; C6-O7-P8-O9 -64°; O7-P8-O10-C11 -105°; O7-P8-O12-C13 -56°	3.5

### CC#C[C@H](O)[C@H](O)CC(N)=O

conformer	shape	relative energy (kJ/mol)
1	C3-C4-O5-H16 -173°; C3-C4-C6-O7 180°; C4-C6-O7-H18 -170°; C4-C6-C8-C9 177°; C6-C8-C9-N10 151°; hydrogen bond O5-H···O7 2.21 Å; hydrogen bond O7-H···O11 1.89 Å	0.0
2	C3-C4-O5-H16 -62°; C3-C4-C6-O7 173°; C4-C6-O7-H18 -30°; C4-C6-C8-C9 71°; C6-C8-C9-N10 125°; hydrogen bond O5-H···O11 1.80 Å; hydrogen bond O7-H···O5 2.09 Å	1.6
3	C3-C4-O5-H16 160°; C3-C4-C6-O7 -67°; C4-C6-O7-H18 53°; C4-C6-C8-C9 46°; C6-C8-C9-N10 91°; hydrogen bond O5-H···O11 2.05 Å	4.3
4	C3-C4-O5-H16 -78°; C3-C4-C6-O7 72°; C4-C6-O7-H18 -94°; C4-C6-C8-C9 77°; C6-C8-C9-N10 -142°; hydrogen bond O5-H···O7 2.19 Å; hydrogen bond O7-H···O11 1.85 Å	7.3
5	C3-C4-O5-H16 36°; C3-C4-C6-O7 65°; C4-C6-O7-H18 46°; C4-C6-C8-C9 -168°; C6-C8-C9-N10 -39°; hydrogen bond O7-H···O5 2.19 Å; hydrogen bond N10-H···O7 2.03 Å	8.2

### CO[C@H]1C[C@H](N(C)C)CO1

conformer	shape	relative energy (kJ/mol)
1	C1-O2-C3-C4 -179°; C4-C5-N6-C7 -178°	0.0
2	C1-O2-C3-C4 -180°; C4-C5-N6-C7 -57°	2.7
3	C1-O2-C3-C4 179°; C4-C5-N6-C7 -66°	3.7

### CO[C@H]1C[C@@H](N(C)C)CO1

conformer	shape	relative energy (kJ/mol)
1	C1-O2-C3-C4 178°; C4-C5-N6-C7 175°	0.0
2	C1-O2-C3-C4 180°; C4-C5-N6-C7 -77°	3.5
3	C1-O2-C3-C4 -180°; C4-C5-N6-C7 63°	6.5
4	C1-O2-C3-C4 -69°; C4-C5-N6-C7 175°	12.4
5	C1-O2-C3-C4 77°; C4-C5-N6-C7 174°	15.0